Molecules in contact, computed (gas phase, best geometry found, against the relaxed molecules far apart, machine-learned potential, ±0.1 kcal/mol)

pair             interaction energy (kcal/mol)
CCC=C=O with Br  -3.2